Relaxed molecules: computed positions (Å); atoms in the order of the SMILES, hydrogens last

17
C8H4F3NO
N 3.908 1.130 -2.226
C 2.902 0.835 -1.736
C 1.656 0.471 -1.127
C 0.569 0.100 -1.922
C -0.630 -0.249 -1.328
C -0.743 -0.227 0.057
O -1.994 -0.596 0.520
C -2.251 -0.630 1.845
F -2.100 0.561 2.423
F -1.469 -1.491 2.492
F -3.503 -1.010 1.990
C 0.326 0.139 0.863
C 1.528 0.487 0.260
H 0.669 0.088 -2.997
H -1.485 -0.538 -1.920
H 0.246 0.156 1.937
H 2.371 0.774 0.872

Bonds of each atom but hydrogen, with their lengths:
N1: C2 1.157
C2: N1 1.157, C3 1.434
C3: C2 1.434, C4 1.397, C13 1.393
C4: C3 1.397, C5 1.383, H14 1.080
C5: C4 1.383, C6 1.390, H15 1.079
C6: C5 1.390, O7 1.384, C12 1.388
O7: C6 1.384, C8 1.350
C8: O7 1.350, F9 1.332, F10 1.331, F11 1.316
F9: C8 1.332
F10: C8 1.331
F11: C8 1.316
C12: C6 1.388, C13 1.389, H16 1.077
C13: C3 1.393, C12 1.389, H17 1.081

Triple bond: N1#C2
Aromatic bonds: C3:C4, C3:C13, C4:C5, C5:C6, C6:C12, C12:C13

SMILES: N#Cc1ccc(OC(F)(F)F)cc1

---

16
C6H8ClF
C 0.486 0.760 3.508
C -0.022 0.777 2.415
C -0.608 0.769 1.078
C 0.217 -0.073 0.105
C -0.399 -0.152 -1.275
Cl -0.428 1.460 -2.059
C 0.372 -1.059 -2.209
F 0.351 -2.346 -1.695
H 0.925 0.753 4.474
H -0.686 1.792 0.709
H -1.624 0.372 1.136
H 1.227 0.332 0.029
H 0.299 -1.092 0.486
H -1.437 -0.478 -1.219
H -0.084 -1.080 -3.197
H 1.410 -0.736 -2.287

Bonds of each atom but hydrogen, with their lengths:
C1: C2 1.205, H9 1.061
C2: C1 1.205, C3 1.460
C3: C2 1.460, C4 1.529, H10 1.090, H11 1.092
C4: C3 1.529, C5 1.513, H12 1.091, H13 1.091
C5: C4 1.513, Cl6 1.793, C7 1.513, H14 1.089
Cl6: C5 1.793
C7: C5 1.513, F8 1.386, H15 1.088, H16 1.090
F8: C7 1.386

Triple bond: C1#C2

C5 [C@@H]: H14, Cl6, C7 clockwise seen from C4

SMILES: C#CCC[C@@H](Cl)CF

---

21
C9H8O4
O 1.139 2.838 -0.400
C 2.222 2.351 -0.581
O 3.370 3.044 -0.490
C 2.486 0.913 -0.948
C 1.189 0.151 -0.980
O 0.564 -0.105 -1.967
O 0.826 -0.189 0.279
C -0.460 -0.714 0.433
C -1.554 0.125 0.304
C -2.823 -0.397 0.522
C -2.982 -1.736 0.865
C -1.869 -2.558 0.992
C -0.593 -2.048 0.773
H 3.127 3.952 -0.269
H 2.947 0.882 -1.932
H 3.175 0.489 -0.221
H -1.401 1.161 0.036
H -3.687 0.245 0.422
H -3.972 -2.136 1.034
H -1.990 -3.598 1.259
H 0.287 -2.668 0.865

Bonds of each atom but hydrogen, with their lengths:
O1: C2 1.201
C2: O1 1.201, O3 1.344, C4 1.507
O3: C2 1.344, H14 0.966
C4: C2 1.507, C5 1.505, H15 1.087, H16 1.088
C5: C4 1.505, O6 1.196, O7 1.354
O6: C5 1.196
O7: C5 1.354, C8 1.398
C8: O7 1.398, C9 1.385, C13 1.383
C9: C8 1.385, C10 1.389, H17 1.081
C10: C9 1.389, C11 1.391, H18 1.081
C11: C10 1.391, C12 1.389, H19 1.081
C12: C11 1.389, C13 1.391, H20 1.081
C13: C8 1.383, C12 1.391, H21 1.080

Double bonds: O1=C2, C5=O6
Aromatic bonds: C8:C9, C8:C13, C9:C10, C10:C11, C11:C12, C12:C13

SMILES: O=C(O)CC(=O)Oc1ccccc1

---

26
C9H13NO2Si
C -0.100 -3.586 -1.652
C 0.264 -2.470 -1.382
C 0.687 -1.125 -1.015
C 2.220 -1.025 -0.962
O 2.990 -1.204 -1.867
N 2.554 -0.661 0.325
C 1.477 -0.499 1.187
O 1.584 -0.225 2.357
C 0.214 -0.688 0.391
Si -0.821 0.911 0.388
C -1.448 1.225 2.109
C -2.230 0.647 -0.805
C 0.293 2.292 -0.190
H -0.412 -4.569 -1.903
H 0.367 -0.434 -1.799
H 3.508 -0.546 0.626
H -0.378 -1.467 0.874
H -0.619 1.278 2.813
H -2.004 2.162 2.153
H -2.114 0.425 2.435
H -2.882 1.523 -0.817
H -1.884 0.482 -1.826
H -2.835 -0.212 -0.514
H 1.105 2.459 0.518
H -0.268 3.223 -0.276
H 0.732 2.084 -1.167

Bonds of each atom but hydrogen, with their lengths:
C1: C2 1.205, H14 1.061
C2: C1 1.205, C3 1.457
C3: C2 1.457, C4 1.537, C9 1.546, H15 1.093
C4: C3 1.537, O5 1.202, N6 1.379
O5: C4 1.202
N6: C4 1.379, C7 1.389, H16 1.007
C7: N6 1.389, O8 1.206, C9 1.505
O8: C7 1.206
C9: C3 1.546, C7 1.505, Si10 1.905, H17 1.091
Si10: C9 1.905, C11 1.858, C12 1.865, C13 1.866
C11: Si10 1.858, H18 1.089, H19 1.090, H20 1.091
C12: Si10 1.865, H21 1.092, H22 1.091, H23 1.090
C13: Si10 1.866, H24 1.090, H25 1.090, H26 1.091

Double bonds: C4=O5, C7=O8
Triple bond: C1#C2

SMILES: C#C[C@@H]1C(=O)NC(=O)[C@H]1[Si](C)(C)C